## Computed bond dissociation enthalpies (gas phase, 298.15 K, from a machine-learned potential, ±0.02 eV)

### CNc1ccccc1

| bond | radicals formed | bond dissociation enthalpy (eV) |
| --- | --- | --- |
| C-N | [CH3] + [NH]c1ccccc1 | 3.119 |
| N-H | C[N]c1ccccc1 + [H] | 3.831 |
| C-H | [CH2]Nc1ccccc1 + [H] | 3.962 |
| C-N | C[NH] + [c]1ccccc1 | 4.349 |
| C-H | CNc1c[c]ccc1 + [H] | 4.866 |
| C-H | CNc1[c]cccc1 + [H] | 4.884 |
| C-H | CNc1cc[c]cc1 + [H] | 4.930 |

### FCCCCC1CC1

| bond | radicals formed | bond dissociation enthalpy (eV) |
| --- | --- | --- |
| C-C | [CH2]CCF + [CH2]C1CC1 | 3.736 |
| C-C | [CH2]CF + [CH2]CC1CC1 | 3.896 |
| C-C | [CH2]F + [CH2]CCC1CC1 | 3.974 |
| C-H | FCCC[CH]C1CC1 + [H] | 4.192 |
| C-C | [CH2]CCCF + [CH]1CC1 | 4.250 |
| C-H | FCC[CH]CC1CC1 + [H] | 4.302 |
| C-H | F[CH]CCCC1CC1 + [H] | 4.306 |
| C-H | FC[CH]CCC1CC1 + [H] | 4.321 |
| C-H | FCCCC[C]1CC1 + [H] | 4.580 |
| C-H | FCCCCC1[CH]C1 + [H] | 4.707 |
| C-F | [F] + [CH2]CCCC1CC1 | 4.898 |

### C=CCS(=O)(=O)NCO

| bond | radicals formed | bond dissociation enthalpy (eV) |
| --- | --- | --- |
| C-S | [CH2]C=C + O=[S](=O)NCO | 2.703 |
| N-S | C=CC[S](=O)=O + [NH]CO | 3.321 |
| C-H | C=C[CH]S(=O)(=O)NCO + [H] | 3.773 |
| C-N | C=CCS([NH])(=O)=O + [CH2]O | 3.983 |
| C-O | [CH2]NS(=O)(=O)CC=C + [OH] | 4.111 |
| C-H | C=CCS(=O)(=O)N[CH]O + [H] | 4.252 |
| C-C | [CH]=C + [CH2]S(=O)(=O)NCO | 4.470 |
| N-H | C=CCS(=O)(=O)[N]CO + [H] | 4.553 |
| O-H | C=CCS(=O)(=O)NC[O] + [H] | 4.622 |
| C-H | C=[C]CS(=O)(=O)NCO + [H] | 4.768 |
| C-H | [CH]=CCS(=O)(=O)NCO + [H] | 4.870 |